# Computed enthalpies of isomers (gas phase, 298.15 K)

## C11H9N7O2 (±4 kJ/mol)

isomer: enthalpy above the lowest of these (kJ/mol)
CO/N=C(\C#Cn1cncn1)c1nccc(C(N)=O)n1: 252
CCc1c(C(=O)Oc2nc[nH]n2)nnc2ccnnc12: 115
O=C(Nc1nncc2nc[nH]c12)N(O)c1ccccn1: 0

## C8H16N2O (±0.9 kJ/mol)

ON[C@@H]1CCC[C@H]2NCC[C@H]12: 8
ON[C@@H]1CCC[C@H]2NCC[C@@H]12: 3
ON[C@@H]1CCC[C@@H]2NCC[C@@H]21: 2
ON[C@@H]1CCC[C@@H]2NCC[C@H]21: 0